Electron affinities of radicals (calculated, gas phase, 298.15 K, from a machine-learned potential, ±3 kJ/mol)

radical: anion, electron affinity (kJ/mol)
C#C[CH]C(=O)Nc1cccc(C(C)C)c1: C#C[CH-]C(=O)Nc1cccc(C(C)C)c1, 217
C#CCC(=O)[N]c1cccc(C(C)C)c1: C#CCC(=O)[N-]c1cccc(C(C)C)c1, 278
NCC(CN)[N]C(=O)c1ccccc1: NCC(CN)[N-]C(=O)c1ccccc1, 304
[C]#CCC(=O)Nc1cccc(C(C)C)c1: [C-]#CCC(=O)Nc1cccc(C(C)C)c1, 355
CC(CC(F)(F)F)OP([O])(=O)O: CC(CC(F)(F)F)OP(=O)([O-])O, 446